## Conformers (calculated, gas phase, atoms numbered as in the SMILES, hydrogens last, ±0.1 kcal/mol)

### CS[C@@H](C=O)[P@@](C)[C@@H]1CCC[C@@]2(C(C)=O)CCC[C@@](N)([N+](=O)[O-])[C@@H]12

| conformer | shape | energy above the lowest (kcal/mol) |
| --- | --- | --- |
| 1 | C1-S2-C3-C4 67°; S2-C3-C4-O5 11°; S2-C3-P6-C7 -40°; C3-P6-C8-C9 -156°; C11-C12-C13-C14 98° | 0.00 |
| 2 | C1-S2-C3-C4 -64°; S2-C3-C4-O5 108°; S2-C3-P6-C7 72°; C3-P6-C8-C9 -71°; C11-C12-C13-C14 95° | 0.63 |
| 3 | C1-S2-C3-C4 96°; S2-C3-C4-O5 119°; S2-C3-P6-C7 -47°; C3-P6-C8-C9 -171°; C11-C12-C13-C14 21° | 2.80 |
| 4 | C1-S2-C3-C4 71°; S2-C3-C4-O5 -112°; S2-C3-P6-C7 63°; C3-P6-C8-C9 -164°; C11-C12-C13-C14 35°; hydrogen bond N20-H···O5 2.12 Å | 3.73 |
| 5 | C1-S2-C3-C4 -64°; S2-C3-C4-O5 -125°; S2-C3-P6-C7 81°; C3-P6-C8-C9 -61°; C11-C12-C13-C14 35° | 4.60 |

### CS[C@@H](C=O)[P@@](C)[C@H]1CCC[C@@]2(C(C)=O)CCC[C@](N)([N+](=O)[O-])[C@H]12

| conformer | shape | energy above the lowest (kcal/mol) |
| --- | --- | --- |
| 1 | C1-S2-C3-C4 -65°; S2-C3-C4-O5 104°; S2-C3-P6-C7 75°; C3-P6-C8-C9 -24°; C11-C12-C13-C14 91°; hydrogen bond N20-H···O5 2.22 Å | 0.00 |
| 2 | C1-S2-C3-C4 72°; S2-C3-C4-O5 -116°; S2-C3-P6-C7 75°; C3-P6-C8-C9 -29°; C11-C12-C13-C14 78° | 1.60 |
| 3 | C1-S2-C3-C4 92°; S2-C3-C4-O5 121°; S2-C3-P6-C7 74°; C3-P6-C8-C9 -22°; C11-C12-C13-C14 80° | 7.00 |
| 4 | C1-S2-C3-C4 93°; S2-C3-C4-O5 120°; S2-C3-P6-C7 76°; C3-P6-C8-C9 -25°; C11-C12-C13-C14 -129°; P6 on C8 equatorial; C13 on C12 axial; C16 on C12 equatorial; C19 on C24 equatorial; C11 on C12 equatorial; C13 on C12 axial; N20 on C19 equatorial; N21 on C19 axial; C8 on C24 equatorial | 8.20 |
| 5 | C1-S2-C3-C4 58°; S2-C3-C4-O5 15°; S2-C3-P6-C7 -52°; C3-P6-C8-C9 58°; C11-C12-C13-C14 70° | 9.32 |

### CS[C@@H](C=O)[P@@](C)[C@H]1CCC[C@]2(C(C)=O)CCC[C@](N)([N+](=O)[O-])[C@H]12

| conformer | shape | energy above the lowest (kcal/mol) |
| --- | --- | --- |
| 1 | C1-S2-C3-C4 70°; S2-C3-C4-O5 -106°; S2-C3-P6-C7 58°; C3-P6-C8-C9 -29°; C11-C12-C13-C14 -41° | 0.00 |
| 2 | C1-S2-C3-C4 63°; S2-C3-C4-O5 12°; S2-C3-P6-C7 -45°; C3-P6-C8-C9 70°; C11-C12-C13-C14 -33° | 1.20 |
| 3 | C1-S2-C3-C4 109°; S2-C3-C4-O5 114°; S2-C3-P6-C7 -40°; C3-P6-C8-C9 -63°; C11-C12-C13-C14 -58° | 3.12 |
| 4 | C1-S2-C3-C4 54°; S2-C3-C4-O5 10°; S2-C3-P6-C7 167°; C3-P6-C8-C9 -51°; C11-C12-C13-C14 165° | 3.97 |
| 5 | C1-S2-C3-C4 66°; S2-C3-C4-O5 -138°; S2-C3-P6-C7 164°; C3-P6-C8-C9 57°; C11-C12-C13-C14 -43° | 5.55 |